## Computed tautomers (gas phase, 298.15 K, ±3 kJ/mol)

tautomer A	tautomer B	ΔH (A to B) (kJ/mol)	ΔG (A to B) (kJ/mol)	B at equilibrium (%)
COC(O)=COC(=O)Cc1ccccc1	COC(=O)COC(=O)Cc1ccccc1	-116	-115	>99
COC(O)=COC(O)=Cc1ccccc1	COC(=O)COC(=O)Cc1ccccc1	-208	-208	>99
COC(=O)COC(O)=Cc1ccccc1	COC(=O)COC(=O)Cc1ccccc1	-98	-98	>99
CCc1ccc2c(c1)NC(=C(C)C)C=C2	CCc1ccc2ccc(C(C)C)nc2c1	-63	-59	>99
CC(=C1C=CC(=N)C=C1)C1CC1	C=C(c1ccc(N)cc1)C1CC1	-69	-66	>99
CC(=C1CC1)c1ccc(N)cc1	C=C(c1ccc(N)cc1)C1CC1	-27	-26	>99